Calculated bonds broken and formed (isolated molecules, 298.15 K, bond dissociation enthalpies in kJ/mol, ±2 kJ/mol)

C#CCOS(=O)(=O)OC + ClCl -> C#CCl + COS(=O)(=O)OCCl
Broken: C-C in C#CCOS(=O)(=O)OC 511.3, Cl-Cl in ClCl 242.0
Formed: C-Cl in C#CCl 458.6, C-Cl in COS(=O)(=O)OCCl 349.6
ΔH = 753.3 - 808.2 = -54.9 kJ/mol